## Calculated heats of reaction (isolated molecules, 298.15 K, from a machine-learned potential, ±0.03 eV)

{"reaction": "OC(O)OC1CCCCS1 + ClCl → OC(O)OC1CCC(Cl)CS1 + Cl", "type": "chlorination of a saturated carbon", "delta_h_ev": -1.204}
{"reaction": "OC(ONc1c[nH]cn1)c1ncccn1 + C → Cc1ncccn1 + OCONc1c[nH]cn1", "type": "exchange of groups with methane", "delta_h_ev": 0.235}
{"reaction": "OC(S)Cc1cnoc1 + C → CC(O)S + Cc1cnoc1", "type": "exchange of groups with methane", "delta_h_ev": 0.141}
{"reaction": "OC(c1cc(CSc2ncccn2)ccn1)c1ncns1 + O[N+](=O)[O-] → O=[N+]([O-])c1nsc(C(O)c2cc(CSc3ncccn3)ccn2)n1 + O", "type": "nitration of the aromatic ring with nitric acid", "delta_h_ev": -1.014}